A distorted molecule, calculated positions (Å) and forces (eV/Å, ±0.009). Atoms in the order of the SMILES, hydrogens last

**CP(C)NC(=S)NBr**

Energy above the relaxed shape: 0.263 eV

C1: at (0.013, -0.536, -2.133); force (0.663, 2.606, -1.149)
P2: at (1.019, -0.344, -0.630); force (0.430, -1.294, 0.430)
C3: at (0.576, -1.992, 0.145); force (-0.509, 0.513, 0.117)
N4: at (-0.071, 0.657, 0.245); force (-2.906, 1.053, -1.191)
C5: at (0.154, 1.240, 1.415); force (1.199, -0.491, 0.628)
S6: at (1.531, 0.907, 2.304); force (-0.359, 0.273, -0.027)
N7: at (-0.823, 2.044, 1.979); force (0.404, 0.142, 0.232)
Br8: at (-1.903, 3.079, 0.848); force (-0.149, 0.083, -0.186)
H9: at (0.008, 0.474, -2.697); force (0.101, -1.543, 0.759)
H10: at (0.442, -1.269, -2.798); force (0.246, -0.229, -0.073)
H11: at (-0.996, -0.777, -1.948); force (-1.258, -0.468, 0.342)
H12: at (0.934, -1.984, 1.182); force (-0.214, 0.000, -0.237)
H13: at (1.118, -2.771, -0.384); force (-0.053, -0.123, -0.116)
H14: at (-0.534, -2.183, 0.108); force (1.129, 0.180, 0.038)
H15: at (-1.006, 0.914, -0.183); force (1.505, -0.519, 0.517)
H16: at (-0.372, 2.663, 2.652); force (-0.230, -0.184, -0.080)